## Isomers of C8H12N4O2S (calculated, isolated molecules, 298.15 K, machine-learned potential, ±1 kJ/mol)

isomer	ΔH relative to the lowest isomer listed (kJ/mol)
C=C(O/N=C(\NO)c1csnn1)C(C)C	0.0
C=C(O/N=C(/NO)c1csnn1)C(C)C	8.3